# Conformers of CS[C@H]1ONCC[C@H](S[C@@H](O)n2cnnc2C)[C@@H]1C[Si](C)(C)C (calculated, gas phase, atoms numbered as in the SMILES, hydrogens last, ±0.004 eV)

{"conformer": "1", "shape": "C1-S2-C3-O4 63°; C7-C8-S9-C10 162°; C8-S9-C10-O11 -179°; S9-C10-O11-H35 -179°; S9-C10-N12-C13 -43°", "energy_above_the_lowest_ev": 0.000}
{"conformer": "2", "shape": "C1-S2-C3-O4 -70°; C7-C8-S9-C10 154°; C8-S9-C10-O11 75°; S9-C10-O11-H35 33°; S9-C10-N12-C13 -95°", "energy_above_the_lowest_ev": 0.045}
{"conformer": "3", "shape": "C1-S2-C3-O4 64°; C7-C8-S9-C10 76°; C8-S9-C10-O11 62°; S9-C10-O11-H35 -173°; S9-C10-N12-C13 -75°", "energy_above_the_lowest_ev": 0.065}
{"conformer": "4", "shape": "C1-S2-C3-O4 62°; C7-C8-S9-C10 81°; C8-S9-C10-O11 -70°; S9-C10-O11-H35 -49°; S9-C10-N12-C13 37°", "energy_above_the_lowest_ev": 0.128}
{"conformer": "5", "shape": "C1-S2-C3-O4 63°; C7-C8-S9-C10 -56°; C8-S9-C10-O11 -75°; S9-C10-O11-H35 -159°; S9-C10-N12-C13 -108°", "energy_above_the_lowest_ev": 0.189}